Computed deprotonation enthalpies of NNc1ccoc1 (gas phase, 298.15 K, machine-learned potential, ±0.4 kcal/mol):

ion formed	atom	deprotonation enthalpy (kcal/mol)
N[N-]c1ccoc1	N	369.7
[NH-]Nc1ccoc1	N	385.8